Heats of reaction (computed, gas phase, 298.15 K, machine-learned potential, ±0.6 kcal/mol)

reaction                                         ΔH (kcal/mol)
CCN + CN(C)COC=O = CN(C)COC(=O)CN + C            -9.8
CN(CCl)COC(=O)CN + Cl = CN(C)COC(=O)CN + ClCl    30.7
CC(=O)OCN(C)C + CN = CN(C)COC(=O)CN + C          -4.5
CN(C)COC(=O)C(N)Cl + Cl = CN(C)COC(=O)CN + ClCl  31.7
CN(C)CO + O=C(O)CS = CN(C)COC(=O)CS + O          -4.6
CCS + CN(C)COC=O = CN(C)COC(=O)CS + C            -7.4
CC(=O)OCN(C)C + CS = CN(C)COC(=O)CS + C          -1.2
CN(CCl)COC(=O)CS + Cl = CN(C)COC(=O)CS + ClCl    31.7
CN(C)CC(=O)O + CO = COC(=O)CN(C)C + O            -3.7
CN(C)C + COC(C)=O = COC(=O)CN(C)C + C            -1.5
COC(=O)CN(C)CCl + Cl = COC(=O)CN(C)C + ClCl      34.0
CCN(C)C + COC=O = COC(=O)CN(C)C + C              -7.9
CNC(C)=O + COC(C)=O = COC(=O)CNC(C)=O + C        -4.1
CC(=O)O + COC(=O)CN = COC(=O)CNC(C)=O + O        -5.5
CC(=O)NCC(=O)OCCl + Cl = COC(=O)CNC(C)=O + ClCl  27.5
COC(=O)CNC(=O)CCl + Cl = COC(=O)CNC(C)=O + ClCl  26.4